**Conformers of O=C(Nc1ccns1)N[C@]12CCCc3cocc3[C@@H]1SCC2 (computed, gas phase, atoms numbered as in the SMILES, hydrogens last, ±0.1 kcal/mol)**

conformer	shape	ΔE (kcal/mol)
1	O1-C2-N3-C4 -2°; C2-N3-C4-C5 -178°; O1-C2-N9-C10 -4°; C2-N9-C10-C11 -58°	0.00
2	O1-C2-N3-C4 -168°; C2-N3-C4-C5 27°; O1-C2-N9-C10 2°; C2-N9-C10-C11 -63°	1.56
3	O1-C2-N3-C4 -158°; C2-N3-C4-C5 -172°; O1-C2-N9-C10 -1°; C2-N9-C10-C11 -58°	1.90
4	O1-C2-N3-C4 -1°; C2-N3-C4-C5 6°; O1-C2-N9-C10 -3°; C2-N9-C10-C11 -58°	2.50